Acidities of O=C(CO)CCCl, computed (gas phase, 298.15 K, ±1.8 kJ/mol):

ion formed       atom  deprotonation enthalpy (kJ/mol)
O=C([CH-]O)CCCl  C     1478
O=C(C[O-])CCCl   O     1510